Bond strengths, calculated (isolated molecules, 298.15 K, from a machine-learned potential, ±0.5 kcal/mol)

**C=C=Cc1ccc([N+](=O)[O-])cc1**

bond: radicals formed; bond dissociation enthalpy (kcal/mol)
C-H: C=C=Cc1c[c]c([N+](=O)[O-])cc1 + hydrogen atom ([H]); 115.4
C-H: C=C=Cc1[c]cc([N+](=O)[O-])cc1 + hydrogen atom ([H]); 113.8
C-C: [CH]=C=C + O=[N+]([O-])c1cc[c]cc1; 96.8
C-H: C=C=[C]c1ccc([N+](=O)[O-])cc1 + hydrogen atom ([H]); 87.1
C-H: [CH]=C=Cc1ccc([N+](=O)[O-])cc1 + hydrogen atom ([H]); 84.2
C-N: C=C=Cc1cc[c]cc1 + O=[N+][O-]; 74.3

**C=C=Cc1ccccc1**

C-H: C=C=Cc1cc[c]cc1 + hydrogen atom ([H]); 113.0
C-H: C=C=Cc1[c]cccc1 + hydrogen atom ([H]); 113.0
C-H: C=C=Cc1c[c]ccc1 + hydrogen atom ([H]); 112.5
C-C: [CH]=C=C + phenyl radical ([c]1ccccc1); 95.6
C-H: C=C=[C]c1ccccc1 + hydrogen atom ([H]); 86.4
C-H: [CH]=C=Cc1ccccc1 + hydrogen atom ([H]); 84.1